Computed conformers of CC(=O)N/C=C/C=N/c1ccc(C)cc1 (isolated molecules, atoms numbered as in the SMILES, hydrogens last, from a machine-learned potential, ±0.4 kJ/mol)

conformer: shape | energy above the lowest (kJ/mol)
1: C1-C2-N4-C5 0°; C2-N4-C5-C6 179°; C5-C6-C7-N8 179°; C7-N8-C9-C10 140° | 0.00
2: C1-C2-N4-C5 -178°; C2-N4-C5-C6 -180°; C5-C6-C7-N8 -179°; C7-N8-C9-C10 -94° | 0.63
3: C1-C2-N4-C5 0°; C2-N4-C5-C6 178°; C5-C6-C7-N8 -8°; C7-N8-C9-C10 139° | 6.05
4: C1-C2-N4-C5 -178°; C2-N4-C5-C6 -1°; C5-C6-C7-N8 179°; C7-N8-C9-C10 -91° | 11.84
5: C1-C2-N4-C5 2°; C2-N4-C5-C6 2°; C5-C6-C7-N8 -179°; C7-N8-C9-C10 -140° | 12.73